Proton affinities (computed, isolated molecules, 298.15 K, machine-learned potential, ±2 kJ/mol):

N#Cc1ccc(CN=C=S)cc1:

ion formed: atom; proton affinity (kJ/mol)
[NH+]#Cc1ccc(CN=C=S)cc1: N; 806.1
N#Cc1ccc(C[NH+]=C=S)cc1: N; 795.2
N#Cc1ccc(CN=C=[SH+])cc1: S; 784.8

NC(=O)CN=C=S:

NC(=[OH+])CN=C=S: O; 856.6
NC(=O)C[NH+]=C=S: N; 827.8
NC(=O)CN=C=[SH+]: S; 793.7